Computed isomers (gas phase, 298.15 K)

**C7H12F2O2S (±0.2 kcal/mol)**

isomer,enthalpy above the lowest of these (kcal/mol)
CS(=O)(=O)[C@@H]1CC[C@@H](C(F)F)C1,0.5
CS(=O)(=O)[C@@H]1CC[C@H](C(F)F)C1,0.0

**C6H7BO2 (±0.19 kcal/mol)**

isomer,enthalpy above the lowest of these (kcal/mol)
C#CC(=C)/C=C\B(O)O,3.9
C#CC(=C)/C=C/B(O)O,0.0

**C13H20FN3O2 (±0.3 kcal/mol)**

isomer,enthalpy above the lowest of these (kcal/mol)
CC(C)[C@@H]1C[C@H](C(=O)c2ncno2)CCC[C@H](F)N1,1.6
CC(C)[C@@H]1C[C@H](C(=O)c2ncno2)CCC[C@@H](F)N1,0.0
CC(C)[C@@H]1C[C@@H](C(=O)c2ncno2)CCC[C@@H](F)N1,0.7
CC(C)[C@@H]1C[C@@H](C(=O)c2ncno2)CCC[C@H](F)N1,4.7

**C11H12N2O (±0.2 kcal/mol)**

isomer,enthalpy above the lowest of these (kcal/mol)
N#Cc1ccc([C@@H](O)/C=C\CN)cc1,0.0
N#Cc1ccc([C@@H](O)/C=C/CN)cc1,0.8

**C5H6ClN3O2 (±0.2 kcal/mol)**

isomer,enthalpy above the lowest of these (kcal/mol)
OC/C(=N/O)c1cnc(Cl)[nH]1,0.0
OC/C(=N\O)c1cnc(Cl)[nH]1,1.1

**C7H11NO (±0.19 kcal/mol)**

isomer,enthalpy above the lowest of these (kcal/mol)
C/C(=C\CCO)CC#N,0.0
C/C(=C/CCO)CC#N,0.0

**C11H12F2N4S (±0.3 kcal/mol)**

isomer,enthalpy above the lowest of these (kcal/mol)
FC(F)[C@@H]1c2cn[nH]c2CC[C@H]1Cc1cnsn1,0.0
FC(F)[C@@H]1c2cn[nH]c2CC[C@@H]1Cc1cnsn1,0.6

**C4H6N4O2S (±0.5 kcal/mol)**

isomer,enthalpy above the lowest of these (kcal/mol)
CCNc1nc([N+](=O)[O-])ns1,38.0
C=C(n1cncn1)S(N)(=O)=O,0.0